Electron affinities of radicals, calculated (isolated molecules, 298.15 K, ±2 kJ/mol)

radical	anion	electron affinity (kJ/mol)
[CH2]C(=O)NCC(=O)CF	[CH2-]C(=O)NCC(=O)CF	192.5
CC(=O)N[CH]C(=O)CF	CC(=O)N[CH-]C(=O)CF	198.4
CC(=O)NCC(=O)[CH]F	CC(=O)NCC(=O)[CH-]F	220.1
CC(=O)[N]CC(=O)CF	CC(=O)[N-]CC(=O)CF	312.9